## Geometry and vibrations of C[S@@](=O)[C@H]1COC(=O)[C@H]1C(N)=O, C6H9NO4S (calculated, isolated molecules, Å, at the energy minimum)

Vibrational wavenumbers, cm⁻¹: 49, 72, 84, 133, 178, 215, 231, 263, 281, 318, 335, 389, 416, 448, 485, 586, 598, 627, 644, 693, 719, 737, 775, 885, 946, 950, 969, 996, 1030, 1066, 1100, 1111, 1143, 1210, 1236, 1249, 1251, 1297, 1313, 1338, 1392, 1400, 1458, 1479, 1533, 1625, 1764, 1823, 3025, 3048, 3075, 3119, 3141, 3155, 3158, 3538, 3703
Zero-point energy: 99.8 kcal/mol
Entropy at 298.15 K (vibrations below 60 cm^-1 counted as 60): 447.8 J/(mol K)
Rotational constants (GHz): 1.181, 0.806, 0.595

21
C6H9NO4S
C 0.224 -1.449 0.639
S -0.760 1.923 -0.105
H 0.910 -2.249 -1.606
O 0.107 -2.564 0.206
H -1.385 -0.054 -1.357
C 1.178 -0.228 -1.448
H -2.191 0.030 0.253
H -2.710 1.092 -1.075
C -0.054 0.335 2.054
H 0.677 0.328 2.861
C -1.860 0.590 -0.619
H 2.086 -0.506 0.428
O -1.473 2.610 1.003
H -0.955 0.854 2.373
H 1.236 -1.390 -3.099
C 0.525 0.921 0.772
O 1.315 0.856 -1.983
O -0.396 -1.035 1.750
N 1.163 -1.406 -2.098
H 1.294 1.661 0.979
C 1.068 -0.316 0.071